Distorted molecules: calculated positions (Å), relaxed positions (Å), forces (eV/Å, ±0.009) and work on the way back, half of force times distance (eV); atoms in the order of the SMILES, hydrogens last

N[C@H]1CCC=C1O:

atom  x (Å)   y (Å)   z (Å)   x0 (Å)  y0 (Å)  z0 (Å)  Fx (eV/Å)  Fy (eV/Å)  Fz (eV/Å)  work (eV)
N1    1.731   -0.670  -0.196  1.964   -0.477  -0.174  8.573      3.418      2.028      1.351
C2    0.729   0.120   0.325   0.729   0.120   0.325   -3.354     0.032      0.241      0.000
C3    -0.049  1.083   -0.580  -0.049  1.083   -0.580  0.056      0.053      -0.046     0.000
C4    -1.534  0.829   -0.252  -1.534  0.829   -0.252  -0.060     -0.017     0.077      0.000
C5    -1.532  -0.587  0.269   -1.532  -0.587  0.269   -0.098     -0.044     -0.001     0.000
C6    -0.289  -0.960  0.576   -0.289  -0.960  0.576   -1.308     0.217      0.699      0.000
O7    0.128   -2.131  1.104   0.128   -2.131  1.104   -0.295     0.061      0.141      0.000
H8    1.865   -0.723  -1.152  1.865   -0.723  -1.152  -0.922     -0.241     -2.659     0.000
H9    2.740   0.166   -0.102  2.740   0.166   -0.102  -2.954     -3.344     -0.135     0.000
H10   0.979   0.594   1.280   0.979   0.594   1.280   0.393      -0.184     -0.171     0.000
H11   0.142   0.797   -1.617  0.142   0.797   -1.617  -0.006     0.015      0.019      0.000
H12   0.252   2.122   -0.457  0.252   2.122   -0.457  -0.011     0.025      -0.001     0.000
H13   -2.171  0.956   -1.127  -2.171  0.956   -1.127  0.005      0.012      -0.007     0.000
H14   -1.892  1.531   0.506   -1.892  1.531   0.506   -0.004     0.017      -0.004     0.000
H15   -2.417  -1.184  0.417   -2.417  -1.184  0.417   -0.035     -0.023     -0.075     0.000
H16   1.088   -2.136  0.984   1.088   -2.136  0.984   0.020      0.003      -0.106     0.000

Sum of the work: 1.351 eV. Energy above the relaxed shape: 1.777 eV

O=C(CCF)OO:

atom  x (Å)   y (Å)   z (Å)   x0 (Å)  y0 (Å)  z0 (Å)  Fx (eV/Å)  Fy (eV/Å)  Fz (eV/Å)  work (eV)
O1    1.164   -0.390  1.190   1.030   -0.637  1.133   -0.885     -6.536     -1.466     0.908
C2    0.359   0.202   0.535   0.398   0.267   0.645   8.664      6.767      8.136      0.836
C3    -0.745  0.231   -0.144  -0.852  0.138   -0.177  -6.398     -13.435    0.945      0.951
C4    -0.575  -1.082  -1.202  -0.728  -0.992  -1.172  -5.607     10.455     -5.082     0.823
F5    0.372   -0.651  -2.076  0.225   -0.656  -2.118  0.360      -0.716     -0.192     -0.021
O6    0.694   1.606   0.941   0.738   1.556   0.803   0.099      0.973      -1.676     0.093
O7    2.072   1.623   1.517   1.907   1.669   1.631   -1.706     -1.236     0.002      0.112
H8    -1.712  -0.190  0.516   -1.670  -0.081  0.512   2.558      1.202      -1.280     0.122
H9    -1.047  0.919   -0.654  -1.070  1.077   -0.679  -2.603     8.246      -5.238     0.747
H10   -1.622  -1.200  -1.776  -1.671  -1.154  -1.689  2.389      0.260      1.199      0.000
H11   -0.395  -1.839  -0.724  -0.406  -1.908  -0.681  2.688      -8.230     4.860      0.374
H12   2.055   0.590   1.707   2.098   0.721   1.791   0.441      2.251      -0.208     0.148

Sum of the work: 5.095 eV. Energy above the relaxed shape: 4.910 eV

O=C(O)Cc1ccc(O)s1:

atom  x (Å)   y (Å)   z (Å)   x0 (Å)  y0 (Å)  z0 (Å)  Fx (eV/Å)  Fy (eV/Å)  Fz (eV/Å)  work (eV)
O1    2.892   -1.349  -0.673  2.828   -1.289  -0.689  -3.272     5.079      -2.041     0.273
C2    2.118   -0.397  -1.147  2.109   -0.454  -1.170  0.776      -6.023     0.781      0.159
O3    2.475   0.840   -1.439  2.520   0.802   -1.436  0.450      -0.305     0.457      0.017
C4    0.592   -0.697  -1.555  0.654   -0.657  -1.513  1.733      1.456      0.442      0.092
C5    -0.248  -0.283  -0.356  -0.219  -0.299  -0.350  0.471      -0.847     -0.883     0.011
C6    -1.052  0.801   -0.231  -1.046  0.775   -0.224  0.507      -1.263     0.759      0.021
C7    -1.672  0.786   1.041   -1.730  0.825   1.028   -3.299     5.234      -0.712     0.202
C8    -1.335  -0.197  1.831   -1.391  -0.228  1.821   -0.635     -1.852     2.441      0.034
O9    -1.847  -0.545  3.068   -1.810  -0.554  3.068   -0.696     1.661      0.037      -0.020
S10   -0.264  -1.267  1.091   -0.248  -1.281  1.077   0.906      -0.553     -0.759     0.016
H11   3.397   0.882   -1.157  3.437   0.855   -1.141  0.253      0.319      0.001      0.001
H12   0.463   -1.753  -1.834  0.528   -1.700  -1.795  0.260      0.484      0.203      0.025
H13   0.416   -0.017  -2.437  0.384   -0.022  -2.354  -0.208     -0.781     0.975      0.046
H14   -1.176  1.510   -0.998  -1.165  1.513   -1.004  -0.253     0.766      -0.630     0.002
H15   -2.464  1.621   1.315   -2.432  1.593   1.315   1.735      -1.908     -0.359     0.054
H16   -2.455  0.198   3.372   -2.421  0.124   3.367   1.273      -1.468     -0.712     0.078

Sum of the work: 1.011 eV. Energy above the relaxed shape: 1.079 eV